# Bond dissociation enthalpies (calculated, gas phase, 298.15 K, machine-learned potential, ±2 kJ/mol)

## COC(=O)c1csc(S(C)(=O)=O)n1

bond: radicals formed | bond dissociation enthalpy (kJ/mol)
C-H: COC(=O)c1[c]sc(S(C)(=O)=O)n1 + [H] | 502
C-C: CO[C]=O + CS(=O)(=O)c1n[c]cs1 | 451
C-H: [CH2]S(=O)(=O)c1nc(C(=O)OC)cs1 + [H] | 439
C-O: C[O] + CS(=O)(=O)c1nc([C]=O)cs1 | 424
C-H: [CH2]OC(=O)c1csc(S(C)(=O)=O)n1 + [H] | 416
C-O: [CH3] + CS(=O)(=O)c1nc(C([O])=O)cs1 | 374
C-S: COC(=O)c1cs[c]n1 + C[S](=O)=O | 324
C-S: COC(=O)c1csc([S](=O)=O)n1 + [CH3] | 310

## COC(=O)c1csc(SC)n1

C-H: COC(=O)c1[c]sc(SC)n1 + [H] | 500
C-C: CO[C]=O + CSc1n[c]cs1 | 451
C-O: C[O] + CSc1nc([C]=O)cs1 | 420
C-H: [CH2]OC(=O)c1csc(SC)n1 + [H] | 415
C-H: [CH2]Sc1nc(C(=O)OC)cs1 + [H] | 400
C-O: [CH3] + CSc1nc(C([O])=O)cs1 | 368
C-S: COC(=O)c1cs[c]n1 + C[S] | 367
C-S: COC(=O)c1csc([S])n1 + [CH3] | 290